Computed bond dissociation enthalpies (isolated molecules, 298.15 K, ±0.4 kcal/mol)

CC(CBr)CC1CC1

bond	radicals formed	bond dissociation enthalpy (kcal/mol)
C-C	[CH3] + BrC[CH]CC1CC1	85.7
C-C	C[CH]CC1CC1 + [CH2]Br	89.5
C-Br	[CH2]C(C)CC1CC1 + [Br]	72.7
C-C	C[CH]CBr + [CH2]C1CC1	82.7
C-C	[CH2]C(C)CBr + [CH]1CC1	99.2
C-H	[CH2]C(CBr)CC1CC1 + [H]	102.0
C-H	C[C](CBr)CC1CC1 + [H]	92.6
C-H	CC([CH]Br)CC1CC1 + [H]	99.3
C-H	CC([CH]C1CC1)CBr + [H]	97.1
C-H	CC(CBr)C[C]1CC1 + [H]	106.0
C-H	CC(CBr)CC1[CH]C1 + [H]	108.9

CC(CBr)CC=O

bond	radicals formed	bond dissociation enthalpy (kcal/mol)
C-C	[CH3] + O=CC[CH]CBr	86.9
C-C	C[CH]CC=O + [CH2]Br	89.4
C-Br	[CH2]C(C)CC=O + [Br]	72.4
C-C	C[CH]CBr + [CH2]C=O	78.9
C-C	[CH2]C(C)CBr + [CH]=O	84.5
C-H	[CH2]C(CBr)CC=O + [H]	102.2
C-H	C[C](CBr)CC=O + [H]	94.3
C-H	CC([CH]Br)CC=O + [H]	99.5
C-H	CC([CH]C=O)CBr + [H]	91.9
C-H	CC(CBr)C[C]=O + [H]	89.7